## Torsional profiles (calculated, gas phase, the rest relaxed at each angle, atoms numbered as in the SMILES, hydrogens last, machine-learned potential, ±0.4 kJ/mol)

### N=C(CBr)c1ccco1

N1-C2-C5-C6 angle (degrees),energy (kJ/mol)
0,7.8
15,6.9
30,7.8
45,11.0
60,16.4
75,22.7
90,27.4
105,25.9
120,19.1
135,11.4
150,5.2
165,1.3
180,0.0
195,1.3
210,5.2
225,11.4
240,19.1
255,25.9
270,27.4
285,22.7
300,16.4
315,11.0
330,7.8
345,6.9

### C[Si](C)(C)[C@@H]1O[C@@H]1c1ccccc1

O6-C7-C8-C9 angle (degrees),energy (kJ/mol)
0,0.6
15,0.3
30,0.0
45,2.7
60,7.4
75,12.6
90,18.0
105,22.2
120,20.8
135,14.8
150,8.5
165,3.4
180,2.0
195,0.3
210,0.0
225,2.9
240,8.2
255,13.7
270,18.7
285,22.2
300,21.2
315,15.5
330,8.8
345,3.3

### OC1=NCCO1

H7-O1-C2-N3 angle (degrees),energy (kJ/mol)
0,0.0
15,1.5
30,6.4
45,13.7
60,21.5
75,27.8
90,30.8
105,29.1
120,24.2
135,18.1
150,12.7
165,9.3
180,8.4
195,9.3
210,12.7
225,18.1
240,24.2
255,29.1
270,30.8
285,27.8
300,21.5
315,13.7
330,6.4
345,1.5

### CC[C@@H](Br)c1ccncc1

C1-C2-C3-Br4 angle (degrees),energy (kJ/mol)
0,25.0
15,21.0
30,12.8
45,5.4
60,0.6
75,1.9
90,7.8
105,14.6
120,17.1
135,13.3
150,6.3
165,0.9
180,0.0
195,4.8
210,13.9
225,22.5
240,24.5
255,19.0
270,10.7
285,4.6
300,4.0
315,9.0
330,16.9
345,22.8

### CS[C@@H]1C[C@@H]1CCl

C1-S2-C3-C4 angle (degrees),energy (kJ/mol)
0,13.4
15,18.6
30,23.2
45,26.7
60,30.3
75,32.6
90,30.3
105,21.3
120,10.7
135,2.6
150,0.0
165,1.6
180,5.7
195,11.0
210,14.9
225,15.0
240,11.5
255,7.0
270,3.4
285,1.6
300,2.4
315,5.8
330,9.3
345,11.1